Conformers (computed, gas phase, atoms numbered as in the SMILES, hydrogens last, ±0.1 kcal/mol)

CC(C)C/C=C\CS(C)(=O)=O

| conformer | shape | relative energy (kcal/mol) |
| --- | --- | --- |
| 1 | C1-C2-C4-C5 -66°; C2-C4-C5-C6 111°; C5-C6-C7-S8 111°; C6-C7-S8-C9 -64° | 0.00 |
| 2 | C1-C2-C4-C5 170°; C2-C4-C5-C6 113°; C5-C6-C7-S8 87°; C6-C7-S8-C9 56° | 0.57 |
| 3 | C1-C2-C4-C5 59°; C2-C4-C5-C6 101°; C5-C6-C7-S8 -123°; C6-C7-S8-C9 63° | 0.64 |
| 4 | C1-C2-C4-C5 57°; C2-C4-C5-C6 104°; C5-C6-C7-S8 114°; C6-C7-S8-C9 -66° | 0.68 |
| 5 | C1-C2-C4-C5 -65°; C2-C4-C5-C6 117°; C5-C6-C7-S8 -135°; C6-C7-S8-C9 62° | 1.03 |

C/C=C\CC(=O)OO

| conformer | shape | relative energy (kcal/mol) |
| --- | --- | --- |
| 1 | C2-C3-C4-C5 125°; C3-C4-C5-O6 48°; C4-C5-O7-O8 -179°; C5-O7-O8-H16 -1°; hydrogen bond O8-H···O6 1.84 Å | 0.00 |
| 2 | C2-C3-C4-C5 89°; C3-C4-C5-O6 -85°; C4-C5-O7-O8 -177°; C5-O7-O8-H16 -1°; hydrogen bond O8-H···O6 1.84 Å | 0.13 |
| 3 | C2-C3-C4-C5 87°; C3-C4-C5-O6 -75°; C4-C5-O7-O8 -178°; C5-O7-O8-H16 0°; hydrogen bond O8-H···O6 1.84 Å | 0.15 |

C/C=C/CC=[N+]=[N-]

| conformer | shape | relative energy (kcal/mol) |
| --- | --- | --- |
| 1 | C2-C3-C4-C5 113°; C3-C4-C5-N6 -50° | 0.00 |
| 2 | C2-C3-C4-C5 119°; C3-C4-C5-N6 117° | 0.12 |
| 3 | C2-C3-C4-C5 -4°; C3-C4-C5-N6 93° | 0.34 |

C/C=C/CN=[N+]=[N-]

| conformer | shape | relative energy (kcal/mol) |
| --- | --- | --- |
| 1 | C2-C3-C4-N5 113°; C3-C4-N5-N6 -59° | 0.00 |
| 2 | C2-C3-C4-N5 3°; C3-C4-N5-N6 72° | 0.96 |
| 3 | C2-C3-C4-N5 0°; C3-C4-N5-N6 -180° | 1.39 |
| 4 | C2-C3-C4-N5 123°; C3-C4-N5-N6 174° | 1.45 |

C/C=C\CN=[N+]=[N-]

| conformer | shape | relative energy (kcal/mol) |
| --- | --- | --- |
| 1 | C2-C3-C4-N5 104°; C3-C4-N5-N6 -56° | 0.00 |
| 2 | C2-C3-C4-N5 128°; C3-C4-N5-N6 175° | 1.52 |

C/C=C\COP(=O)(OC)OC

| conformer | shape | relative energy (kcal/mol) |
| --- | --- | --- |
| 1 | C2-C3-C4-O5 113°; C3-C4-O5-P6 -98°; C4-O5-P6-O7 3°; O5-P6-O8-C9 179°; O5-P6-O10-C11 -82° | 0.00 |
| 2 | C2-C3-C4-O5 -118°; C3-C4-O5-P6 103°; C4-O5-P6-O7 -173°; O5-P6-O8-C9 175°; O5-P6-O10-C11 -86° | 0.81 |
| 3 | C2-C3-C4-O5 118°; C3-C4-O5-P6 -106°; C4-O5-P6-O7 172°; O5-P6-O8-C9 87°; O5-P6-O10-C11 -175° | 0.82 |
| 4 | C2-C3-C4-O5 124°; C3-C4-O5-P6 172°; C4-O5-P6-O7 -46°; O5-P6-O8-C9 84°; O5-P6-O10-C11 -171° | 0.85 |